## Vibrations, calculated (gas phase, harmonic)

### O=C(c1ccccc1)c1ncnc2ccccc12, C15H10N2O

Frequencies (harmonic, cm-1): 24, 39, 65, 128, 149, 169, 177, 243, 267, 358, 398, 409, 422, 451, 466, 489, 519, 542, 612, 624, 646, 683, 698, 715, 725, 780, 804, 815, 834, 843, 862, 894, 942, 954, 979, 988, 998, 1010, 1014, 1017, 1033, 1046, 1068, 1104, 1117, 1174, 1177, 1187, 1199, 1256, 1270, 1305, 1321, 1334, 1354, 1385, 1424, 1442, 1484, 1490, 1528, 1534, 1599, 1613, 1629, 1648, 1663, 1721, 3185, 3189, 3192, 3196, 3203, 3204, 3212, 3215, 3218, 3224
Zero-point energy: 562 kJ/mol
Entropy at 298.15 K (vibrations below 60 cm^-1 counted as 60): 481.0 J/(mol K)
Rotational constants (GHz): 0.986, 0.258, 0.229

### O=C(c1ccccc1)c1nnno1, C8H5N3O2

Frequencies (harmonic, cm-1): 28, 33, 126, 138, 219, 245, 308, 406, 406, 440, 548, 623, 654, 692, 695, 699, 737, 757, 824, 865, 932, 961, 969, 1004, 1018, 1019, 1047, 1052, 1082, 1110, 1178, 1204, 1240, 1335, 1362, 1386, 1418, 1484, 1529, 1558, 1628, 1648, 1728, 3189, 3201, 3209, 3217, 3235
Zero-point energy: 325 kJ/mol
Entropy at 298.15 K (vibrations below 60 cm^-1 counted as 60): 415.1 J/(mol K)
Rotational constants (GHz): 2.156, 0.494, 0.408

### O=C(c1ccccc1)c1nnon1, C8H5N3O2

Frequencies (harmonic, cm-1): 35, 42, 114, 141, 226, 246, 310, 404, 408, 444, 556, 610, 624, 658, 678, 694, 700, 758, 819, 863, 930, 954, 960, 1001, 1017, 1018, 1039, 1050, 1085, 1109, 1178, 1201, 1220, 1334, 1344, 1360, 1478, 1487, 1530, 1555, 1629, 1648, 1732, 3189, 3200, 3208, 3216, 3225
Zero-point energy: 324 kJ/mol
Entropy at 298.15 K (vibrations below 60 cm^-1 counted as 60): 416.2 J/(mol K)
Rotational constants (GHz): 2.114, 0.491, 0.409

### O=C(c1ccccc1)n1ccnc1, C10H8N2O

Frequencies (harmonic, cm-1): 51, 77, 104, 137, 223, 242, 321, 384, 413, 470, 580, 623, 624, 662, 687, 710, 732, 770, 806, 846, 869, 896, 906, 917, 954, 999, 1015, 1017, 1039, 1051, 1086, 1104, 1123, 1177, 1200, 1214, 1274, 1320, 1333, 1343, 1356, 1423, 1483, 1514, 1531, 1565, 1629, 1651, 1766, 3187, 3194, 3201, 3209, 3215, 3266, 3277, 3303
Zero-point energy: 425 kJ/mol
Entropy at 298.15 K (vibrations below 60 cm^-1 counted as 60): 415.9 J/(mol K)
Rotational constants (GHz): 1.983, 0.519, 0.438